Geometry and vibrations, computed (isolated molecules, Å, at the energy minimum)

CC(C)(C)[C@@H]1C[C@H](C(=O)O[C@@H]2CCCCS2)CC[C@@H]1C=O, C17H28O3S:

Frequencies (harmonic, cm-1): 10, 33, 43, 57, 64, 71, 88, 98, 125, 164, 191, 210, 220, 230, 245, 260, 278, 287, 295, 306, 329, 338, 346, 348, 373, 386, 392, 395, 422, 467, 470, 488, 509, 557, 620, 640, 676, 694, 735, 768, 802, 814, 824, 839, 871, 889, 892, 929, 931, 949, 951, 953, 962, 970, 974, 986, 997, 1014, 1034, 1044, 1054, 1061, 1082, 1092, 1111, 1114, 1142, 1148, 1162, 1175, 1175, 1197, 1223, 1242, 1260, 1272, 1277, 1278, 1284, 1302, 1314, 1320, 1333, 1334, 1337, 1351, 1370, 1377, 1379, 1384, 1392, 1394, 1401, 1405, 1408, 1418, 1435, 1437, 1473, 1482, 1489, 1489, 1490, 1493, 1495, 1499, 1500, 1510, 1517, 1519, 1528, 1765, 1783, 2931, 2976, 3023, 3025, 3028, 3029, 3031, 3033, 3036, 3038, 3046, 3051, 3061, 3078, 3078, 3086, 3090, 3092, 3095, 3097, 3101, 3102, 3105, 3107, 3112, 3114, 3116, 3119
Zero-point energy: 11.724 eV
Entropy at 298.15 K (vibrations below 60 cm^-1 counted as 60): 642.3 J/(mol K)
Rotational constants (GHz): 0.615, 0.124, 0.115

49
C17H28O3S
C -3.328 3.538 -0.678
C -2.237 3.058 0.282
C -1.109 4.093 0.301
C -2.847 2.984 1.683
C -1.747 1.641 -0.121
C -0.504 1.187 0.650
C -0.188 -0.279 0.384
C 1.041 -0.719 1.140
O 1.843 0.013 1.663
O 1.148 -2.063 1.130
C 2.333 -2.606 1.756
C 3.491 -2.572 0.772
C 3.250 -3.423 -0.470
C 3.004 -4.891 -0.143
C 1.780 -5.079 0.740
S 1.945 -4.255 2.344
C 0.020 -0.530 -1.113
C -1.192 -0.055 -1.905
C -1.561 1.415 -1.637
C -0.531 2.307 -2.279
O -0.750 2.974 -3.265
H -2.937 3.740 -1.675
H -3.768 4.461 -0.301
H -4.127 2.799 -0.765
H -0.347 3.845 1.039
H -1.519 5.069 0.563
H -0.626 4.200 -0.671
H -3.697 2.299 1.700
H -2.127 2.653 2.430
H -3.204 3.969 1.988
H -2.563 0.960 0.158
H 0.367 1.784 0.377
H -0.645 1.335 1.720
H -1.019 -0.906 0.719
H 2.561 -2.012 2.638
H 3.661 -1.531 0.495
H 4.380 -2.922 1.299
H 2.390 -3.028 -1.017
H 4.112 -3.333 -1.132
H 3.877 -5.310 0.363
H 2.860 -5.454 -1.068
H 1.615 -6.129 0.976
H 0.884 -4.700 0.247
H 0.189 -1.592 -1.292
H 0.921 -0.003 -1.439
H -1.029 -0.203 -2.974
H -2.055 -0.666 -1.628
H -2.496 1.623 -2.156
H 0.479 2.313 -1.831

CC(C)(C)[C@@H]1C[C@@H](C(F)F)C[C@@H]2OCCCC[C@H]21, C15H26F2O:

Frequencies (harmonic, cm-1): 44, 53, 67, 81, 100, 152, 170, 195, 220, 227, 254, 256, 270, 296, 313, 328, 342, 344, 364, 373, 400, 413, 418, 429, 485, 507, 513, 552, 562, 563, 600, 676, 777, 798, 814, 855, 880, 902, 926, 937, 943, 949, 960, 970, 971, 996, 1011, 1026, 1045, 1047, 1066, 1082, 1098, 1101, 1122, 1127, 1146, 1163, 1167, 1178, 1181, 1215, 1233, 1237, 1256, 1266, 1278, 1288, 1293, 1313, 1316, 1334, 1348, 1356, 1361, 1368, 1374, 1388, 1392, 1396, 1398, 1400, 1405, 1406, 1413, 1422, 1435, 1461, 1482, 1488, 1489, 1494, 1496, 1498, 1502, 1510, 1514, 1516, 1522, 1534, 2974, 2976, 2998, 3002, 3018, 3028, 3030, 3032, 3033, 3035, 3035, 3044, 3055, 3072, 3081, 3092, 3097, 3098, 3099, 3103, 3104, 3107, 3117, 3120, 3141, 3173
Zero-point energy: 10.779 eV
Entropy at 298.15 K (vibrations below 60 cm^-1 counted as 60): 555.8 J/(mol K)
Rotational constants (GHz): 0.426, 0.387, 0.235

44
C15H26F2O
C 2.912 -1.907 -0.368
C 2.232 -0.584 0.018
C 2.789 0.499 -0.907
C 2.677 -0.324 1.464
C 0.670 -0.705 -0.101
C 0.287 -1.598 -1.292
C -1.210 -1.850 -1.434
C -1.732 -2.725 -0.319
F -3.049 -3.007 -0.525
F -1.074 -3.919 -0.313
C -1.954 -0.530 -1.509
C -1.621 0.399 -0.357
O -2.263 1.628 -0.671
C -3.002 2.209 0.384
C -2.144 2.497 1.611
C -0.699 2.798 1.224
C 0.162 1.547 1.028
C -0.112 0.638 -0.178
H 2.833 -2.123 -1.432
H 2.494 -2.748 0.187
H 3.973 -1.844 -0.125
H 3.879 0.484 -0.874
H 2.464 1.499 -0.625
H 2.489 0.327 -1.942
H 3.767 -0.320 1.511
H 2.330 0.619 1.870
H 2.322 -1.123 2.117
H 0.345 -1.215 0.817
H 0.785 -2.560 -1.217
H 0.636 -1.129 -2.216
H -1.388 -2.422 -2.347
H -1.643 -2.303 0.681
H -3.033 -0.679 -1.545
H -1.668 -0.017 -2.430
H -2.037 -0.002 0.578
H -3.857 1.575 0.643
H -3.387 3.139 -0.032
H -2.583 3.340 2.148
H -2.159 1.651 2.301
H -0.235 3.376 2.025
H -0.675 3.422 0.329
H 1.195 1.881 0.975
H 0.082 0.943 1.939
H 0.201 1.162 -1.090

CC(C)(C)[C@@H]1C[C@@H](C(F)F)C[C@H]2OCCCC[C@@H]12, C15H26F2O:

Frequencies (harmonic, cm-1): 54, 57, 71, 86, 104, 132, 156, 197, 210, 236, 262, 275, 280, 295, 307, 320, 331, 344, 346, 377, 398, 408, 422, 450, 473, 492, 526, 533, 560, 599, 627, 710, 744, 805, 828, 845, 866, 884, 916, 930, 945, 951, 956, 961, 984, 988, 1010, 1035, 1046, 1050, 1073, 1095, 1098, 1108, 1116, 1139, 1148, 1158, 1161, 1172, 1185, 1220, 1231, 1247, 1253, 1266, 1280, 1291, 1293, 1310, 1317, 1331, 1343, 1364, 1368, 1381, 1384, 1390, 1394, 1398, 1403, 1403, 1408, 1410, 1414, 1422, 1433, 1448, 1477, 1486, 1489, 1491, 1493, 1497, 1500, 1509, 1514, 1516, 1519, 1528, 3000, 3011, 3012, 3014, 3015, 3023, 3026, 3028, 3030, 3032, 3035, 3042, 3060, 3065, 3074, 3078, 3078, 3084, 3097, 3099, 3103, 3105, 3107, 3109, 3120, 3126
Zero-point energy: 10.776 eV
Entropy at 298.15 K (vibrations below 60 cm^-1 counted as 60): 555.8 J/(mol K)
Rotational constants (GHz): 0.504, 0.321, 0.233

44
C15H26F2O
C -1.642 -2.266 1.301
C -1.836 -1.118 0.303
C -3.289 -0.653 0.414
C -1.619 -1.686 -1.101
C -0.865 0.034 0.717
C -1.258 1.450 0.281
C -0.924 1.761 -1.172
C -1.338 3.168 -1.509
F -2.685 3.317 -1.362
F -1.058 3.454 -2.810
C 0.572 1.589 -1.385
C 1.041 0.194 -1.012
O 2.449 0.238 -1.187
C 3.175 -0.898 -0.746
C 3.784 -0.636 0.621
C 2.772 -0.529 1.758
C 1.567 0.368 1.466
C 0.628 -0.240 0.409
H -2.284 -3.109 1.039
H -0.613 -2.627 1.311
H -1.898 -1.948 2.312
H -3.486 -0.199 1.387
H -3.546 0.071 -0.359
H -3.957 -1.508 0.303
H -2.359 -2.465 -1.289
H -0.634 -2.142 -1.204
H -1.733 -0.934 -1.880
H -0.943 0.043 1.809
H -2.310 1.638 0.484
H -0.693 2.153 0.904
H -1.485 1.111 -1.848
H -0.851 3.923 -0.889
H 0.854 1.784 -2.418
H 1.109 2.310 -0.761
H 0.623 -0.517 -1.732
H 3.968 -1.061 -1.476
H 2.541 -1.790 -0.745
H 4.504 -1.426 0.848
H 4.346 0.297 0.542
H 3.287 -0.163 2.648
H 2.398 -1.527 2.007
H 1.911 1.358 1.156
H 1.012 0.504 2.396
H 0.764 -1.323 0.465

CC(C)(C)[C@@H]1C[C@@H](C(F)F)C[C@H]2OCCCC[C@H]12, C15H26F2O:

Frequencies (harmonic, cm-1): 60, 62, 73, 94, 105, 135, 141, 171, 226, 250, 266, 268, 292, 300, 309, 316, 334, 355, 360, 375, 399, 402, 418, 451, 463, 489, 517, 567, 582, 612, 619, 682, 731, 765, 825, 847, 877, 880, 912, 943, 945, 951, 956, 961, 997, 1018, 1033, 1042, 1046, 1061, 1070, 1085, 1103, 1112, 1128, 1137, 1142, 1157, 1172, 1178, 1196, 1215, 1229, 1239, 1253, 1274, 1282, 1290, 1294, 1311, 1316, 1332, 1342, 1352, 1363, 1377, 1382, 1389, 1390, 1392, 1402, 1404, 1406, 1408, 1417, 1433, 1437, 1447, 1486, 1489, 1490, 1494, 1499, 1500, 1504, 1512, 1516, 1517, 1521, 1534, 2975, 2997, 3008, 3013, 3022, 3025, 3026, 3031, 3031, 3036, 3040, 3048, 3057, 3069, 3074, 3080, 3080, 3092, 3095, 3100, 3105, 3109, 3110, 3126, 3130, 3144
Zero-point energy: 10.788 eV
Entropy at 298.15 K (vibrations below 60 cm^-1 counted as 60): 554.6 J/(mol K)
Rotational constants (GHz): 0.538, 0.312, 0.225

44
C15H26F2O
C 1.219 0.100 -1.958
C 1.462 1.136 -0.857
C 2.975 1.220 -0.625
C 1.036 2.501 -1.415
C 0.727 0.873 0.504
C 1.499 0.000 1.508
C 1.446 -1.488 1.182
C 2.230 -2.272 2.200
F 2.208 -3.600 1.904
F 3.540 -1.895 2.183
C -0.002 -1.963 1.152
C -0.846 -1.139 0.197
O -2.175 -1.623 0.338
C -3.012 -1.354 -0.774
C -3.900 -0.136 -0.560
C -3.185 1.020 0.137
C -1.728 1.232 -0.285
C -0.739 0.361 0.498
H 1.535 -0.902 -1.672
H 0.171 0.059 -2.254
H 1.795 0.383 -2.841
H 3.406 0.260 -0.345
H 3.463 1.548 -1.544
H 3.216 1.944 0.156
H 1.630 2.738 -2.299
H 1.203 3.291 -0.680
H -0.010 2.524 -1.706
H 0.678 1.864 0.969
H 1.029 0.141 2.488
H 2.528 0.332 1.610
H 1.928 -1.683 0.220
H 1.863 -2.152 3.220
H -0.437 -1.865 2.152
H -0.067 -3.013 0.870
H -0.521 -1.341 -0.827
H -2.393 -1.219 -1.666
H -3.625 -2.241 -0.933
H -4.269 0.182 -1.538
H -4.774 -0.418 0.029
H -3.205 0.853 1.215
H -3.750 1.935 -0.044
H -1.624 1.084 -1.364
H -1.467 2.274 -0.092
H -1.054 0.450 1.547

CC(C)(C)[C@@H]1C[C@@H](C(N)=O)CCN1, C10H20N2O:

Frequencies (harmonic, cm-1): 31, 48, 70, 131, 183, 210, 243, 254, 259, 271, 289, 317, 328, 336, 362, 402, 424, 446, 460, 498, 536, 553, 568, 638, 720, 777, 801, 839, 858, 895, 947, 948, 953, 957, 961, 975, 1040, 1045, 1068, 1086, 1102, 1118, 1129, 1165, 1209, 1218, 1241, 1257, 1283, 1290, 1302, 1325, 1353, 1364, 1382, 1388, 1399, 1401, 1405, 1428, 1433, 1470, 1485, 1488, 1489, 1495, 1502, 1511, 1517, 1524, 1534, 1626, 1758, 2896, 2994, 3018, 3023, 3028, 3032, 3051, 3058, 3084, 3097, 3098, 3102, 3104, 3106, 3114, 3117, 3122, 3542, 3604, 3742
Zero-point energy: 8.136 eV
Entropy at 298.15 K (vibrations below 60 cm^-1 counted as 60): 482.5 J/(mol K)
Rotational constants (GHz): 1.252, 0.559, 0.475

33
C10H20N2O
C 1.499 1.492 1.486
C 0.005 1.273 1.244
C -0.649 0.986 2.599
C -0.611 2.541 0.655
C -0.189 0.055 0.316
C 0.368 0.258 -1.090
C 0.224 -1.014 -1.936
C 1.140 -2.144 -1.478
N 2.448 -1.800 -1.292
O 0.756 -3.283 -1.293
C -1.235 -1.458 -1.944
C -1.782 -1.561 -0.531
N -1.604 -0.289 0.173
H 2.023 1.778 0.575
H 1.644 2.294 2.211
H 1.969 0.590 1.882
H -0.321 0.024 2.998
H -1.737 0.984 2.535
H -0.372 1.759 3.317
H -1.656 2.378 0.397
H -0.554 3.353 1.382
H -0.082 2.865 -0.241
H 0.367 -0.780 0.781
H 1.407 0.584 -1.045
H -0.203 1.050 -1.577
H 0.534 -0.784 -2.960
H 3.098 -2.549 -1.134
H 2.803 -0.917 -1.602
H -1.331 -2.419 -2.446
H -1.817 -0.716 -2.494
H -2.848 -1.785 -0.563
H -1.277 -2.388 -0.016
H -2.015 -0.379 1.092

CC(C)(C)[C@@H]1C[C@H](C(N)=O)CCN1, C10H20N2O:

Frequencies (harmonic, cm-1): 20, 51, 90, 121, 127, 139, 221, 232, 264, 267, 270, 288, 308, 331, 343, 351, 393, 447, 481, 502, 535, 553, 591, 641, 761, 781, 809, 823, 880, 904, 934, 952, 952, 961, 976, 981, 1027, 1035, 1056, 1081, 1096, 1120, 1141, 1171, 1180, 1213, 1262, 1263, 1288, 1291, 1311, 1319, 1346, 1363, 1376, 1385, 1391, 1398, 1402, 1427, 1434, 1476, 1486, 1491, 1494, 1497, 1499, 1503, 1512, 1522, 1529, 1625, 1762, 2978, 3008, 3023, 3024, 3028, 3031, 3032, 3041, 3080, 3089, 3093, 3094, 3099, 3103, 3110, 3113, 3134, 3499, 3611, 3755
Zero-point energy: 8.121 eV
Entropy at 298.15 K (vibrations below 60 cm^-1 counted as 60): 492.3 J/(mol K)
Rotational constants (GHz): 1.349, 0.467, 0.408

33
C10H20N2O
C -2.004 1.789 -0.313
C -1.792 0.577 0.595
C -3.062 -0.273 0.597
C -1.535 1.065 2.021
C -0.611 -0.294 0.115
C 0.765 0.358 0.279
C 1.877 -0.586 -0.188
C 3.210 0.131 -0.119
N 4.134 -0.413 0.717
O 3.437 1.137 -0.766
C 1.611 -1.060 -1.615
C 0.212 -1.656 -1.715
N -0.837 -0.751 -1.258
H -1.106 2.403 -0.390
H -2.798 2.417 0.093
H -2.310 1.491 -1.316
H -3.254 -0.688 -0.389
H -2.968 -1.101 1.302
H -3.918 0.331 0.900
H -1.271 0.233 2.677
H -0.734 1.802 2.064
H -2.436 1.531 2.419
H -0.623 -1.200 0.736
H 0.825 1.272 -0.316
H 0.943 0.631 1.320
H 1.894 -1.459 0.474
H 3.957 -1.259 1.219
H 5.037 0.020 0.779
H 2.362 -1.793 -1.920
H 1.700 -0.202 -2.284
H 0.153 -2.562 -1.105
H -0.006 -1.948 -2.742
H -0.851 0.057 -1.871